## Calculated conformers (gas phase, atoms numbered as in the SMILES, hydrogens last, ±0.4 kJ/mol)

### CC(=O)CC(=S)CCF

{"conformer": "1", "shape": "C1-C2-C4-C5 172°; C2-C4-C5-S6 -112°; C4-C5-C7-C8 91°; C5-C7-C8-F9 -63°", "delta_e_kj_per_mol": 0.00}
{"conformer": "2", "shape": "C1-C2-C4-C5 -166°; C2-C4-C5-S6 -96°; C4-C5-C7-C8 -55°; C5-C7-C8-F9 70°", "delta_e_kj_per_mol": 0.64}
{"conformer": "3", "shape": "C1-C2-C4-C5 -80°; C2-C4-C5-S6 117°; C4-C5-C7-C8 122°; C5-C7-C8-F9 -62°", "delta_e_kj_per_mol": 1.49}
{"conformer": "4", "shape": "C1-C2-C4-C5 102°; C2-C4-C5-S6 -107°; C4-C5-C7-C8 43°; C5-C7-C8-F9 56°", "delta_e_kj_per_mol": 1.69}

### CC(=O)CC(=S)CO

{"conformer": "1", "shape": "C1-C2-C4-C5 109°; C2-C4-C5-S6 -104°; C4-C5-C7-O8 14°; C5-C7-O8-H16 -69°; hydrogen bond O8-H···O3 1.97 Å", "delta_e_kj_per_mol": 0.00}
{"conformer": "2", "shape": "C1-C2-C4-C5 -150°; C2-C4-C5-S6 99°; C4-C5-C7-O8 17°; C5-C7-O8-H16 59°; hydrogen bond O8-H···O3 1.99 Å", "delta_e_kj_per_mol": 2.10}
{"conformer": "3", "shape": "C1-C2-C4-C5 -166°; C2-C4-C5-S6 97°; C4-C5-C7-O8 179°; C5-C7-O8-H16 -4°", "delta_e_kj_per_mol": 2.79}
{"conformer": "4", "shape": "C1-C2-C4-C5 169°; C2-C4-C5-S6 120°; C4-C5-C7-O8 -25°; C5-C7-O8-H16 155°", "delta_e_kj_per_mol": 10.76}
{"conformer": "5", "shape": "C1-C2-C4-C5 -165°; C2-C4-C5-S6 118°; C4-C5-C7-O8 100°; C5-C7-O8-H16 -60°; hydrogen bond O8-H···O3 1.95 Å", "delta_e_kj_per_mol": 15.92}

### CC(=O)CC(=S)COC(C)=O

{"conformer": "1", "shape": "C1-C2-C4-C5 -55°; C2-C4-C5-S6 94°; C4-C5-C7-O8 23°; C5-C7-O8-C9 75°; C7-O8-C9-C10 -180°", "delta_e_kj_per_mol": 0.00}
{"conformer": "2", "shape": "C1-C2-C4-C5 -78°; C2-C4-C5-S6 107°; C4-C5-C7-O8 162°; C5-C7-O8-C9 -70°; C7-O8-C9-C10 176°", "delta_e_kj_per_mol": 2.07}
{"conformer": "3", "shape": "C1-C2-C4-C5 81°; C2-C4-C5-S6 -106°; C4-C5-C7-O8 -164°; C5-C7-O8-C9 71°; C7-O8-C9-C10 -177°", "delta_e_kj_per_mol": 2.18}
{"conformer": "4", "shape": "C1-C2-C4-C5 -172°; C2-C4-C5-S6 122°; C4-C5-C7-O8 -142°; C5-C7-O8-C9 67°; C7-O8-C9-C10 -178°", "delta_e_kj_per_mol": 4.73}
{"conformer": "5", "shape": "C1-C2-C4-C5 167°; C2-C4-C5-S6 99°; C4-C5-C7-O8 74°; C5-C7-O8-C9 -87°; C7-O8-C9-C10 176°", "delta_e_kj_per_mol": 7.57}

### CC(=O)CC(=S)Cc1ccncc1

{"conformer": "1", "shape": "C1-C2-C4-C5 99°; C2-C4-C5-S6 -103°; C4-C5-C7-C8 64°; C5-C7-C8-C9 76°", "delta_e_kj_per_mol": 0.00}
{"conformer": "2", "shape": "C1-C2-C4-C5 -174°; C2-C4-C5-S6 -121°; C4-C5-C7-C8 43°; C5-C7-C8-C9 72°", "delta_e_kj_per_mol": 1.79}
{"conformer": "3", "shape": "C1-C2-C4-C5 177°; C2-C4-C5-S6 -120°; C4-C5-C7-C8 46°; C5-C7-C8-C9 72°", "delta_e_kj_per_mol": 1.95}
{"conformer": "4", "shape": "C1-C2-C4-C5 -166°; C2-C4-C5-S6 117°; C4-C5-C7-C8 -47°; C5-C7-C8-C9 105°", "delta_e_kj_per_mol": 1.97}

### CC(=O)CC(=S)OC(C)=O

{"conformer": "1", "shape": "C1-C2-C4-C5 -172°; C2-C4-C5-S6 -130°; C4-C5-O7-C8 20°; C5-O7-C8-C9 -159°", "delta_e_kj_per_mol": 0.00}
{"conformer": "2", "shape": "C1-C2-C4-C5 160°; C2-C4-C5-S6 -123°; C4-C5-O7-C8 24°; C5-O7-C8-C9 -157°", "delta_e_kj_per_mol": 0.14}

### CC(=O)CC(=S)S(C)(=O)=O

{"conformer": "1", "shape": "C1-C2-C4-C5 -137°; C2-C4-C5-S6 -91°; C4-C5-S7-C8 -163°", "delta_e_kj_per_mol": 0.00}
{"conformer": "2", "shape": "C1-C2-C4-C5 158°; C2-C4-C5-S6 107°; C4-C5-S7-C8 121°", "delta_e_kj_per_mol": 0.15}
{"conformer": "3", "shape": "C1-C2-C4-C5 31°; C2-C4-C5-S6 -97°; C4-C5-S7-C8 -178°", "delta_e_kj_per_mol": 5.31}